**Tautomers, calculated (isolated molecules, 298.15 K, machine-learned potential, ±0.018 eV)**

tautomer A,tautomer B,ΔH (A to B) (eV),ΔG (A to B) (eV),B at equilibrium (%)
C=C(O)N(C)CF,CC(=O)N(C)CF,-1.010,-1.038,>99
C=C(O)N(C)CN,CC(=O)N(C)CN,-0.992,-1.060,>99
C=C(O)N(C)CN(C)C,CC(=O)N(C)CN(C)C,-0.903,-0.970,>99
C=C(O)N(C)C[N+](=O)[O-],CC(=O)N(C)C[N+](=O)[O-],-0.979,-0.992,>99
CC(=O)N(C)C=[N+]([O-])O,CC(=O)N(C)C[N+](=O)[O-],-0.619,-0.592,>99
C=C(O)N(C)C=[N+]([O-])O,CC(=O)N(C)C[N+](=O)[O-],-1.574,-1.605,>99
C=C(O)N(C)C[SiH3],CC(=O)N(C)C[SiH3],-1.092,-1.145,>99
C=C(O)N(C)Cc1ccc(C#N)cc1,CC(=O)N(C)Cc1ccc(C#N)cc1,-1.045,-1.080,>99